Reaction energies, calculated (isolated molecules, 298.15 K, from a machine-learned potential, ±0.6 kcal/mol):

{"reaction": "C[Si](C)(C)c1ccc[nH]1 + ClCl ⇌ C[Si](C)(CCl)c1ccc[nH]1 + Cl", "type": "chlorination of a saturated carbon", "heat_of_reaction_kcal_per_mol": -27.4, "delta_g_kcal_per_mol": -26.5}